Geometry and vibrations (computed, gas phase, Å, at the energy minimum)

C[C@@H](c1ccccc1)[C@@H]1CC[C@H](C(=O)O)[C@@](N)(S(C)(=O)=O)C1, C16H23NO4S

Frequencies (harmonic, cm-1): 26, 43, 44, 58, 66, 81, 102, 149, 163, 186, 200, 220, 229, 244, 254, 262, 267, 279, 296, 320, 328, 339, 350, 370, 394, 411, 430, 454, 481, 502, 520, 531, 567, 583, 600, 624, 634, 641, 715, 716, 761, 766, 789, 798, 814, 845, 852, 863, 896, 930, 931, 938, 958, 962, 973, 990, 1004, 1006, 1018, 1027, 1041, 1052, 1062, 1091, 1109, 1130, 1140, 1152, 1161, 1172, 1175, 1190, 1200, 1203, 1224, 1238, 1289, 1307, 1310, 1321, 1329, 1340, 1344, 1349, 1352, 1359, 1377, 1384, 1393, 1410, 1416, 1430, 1435, 1460, 1461, 1484, 1490, 1498, 1505, 1510, 1515, 1532, 1629, 1650, 1661, 1807, 3016, 3039, 3039, 3045, 3051, 3055, 3056, 3073, 3088, 3097, 3116, 3122, 3127, 3160, 3165, 3170, 3179, 3189, 3197, 3207, 3497, 3592, 3762
Zero-point energy: 238.1 kcal/mol
Entropy at 298.15 K (vibrations below 60 cm^-1 counted as 60): 626.5 J/(mol K)
Rotational constants (GHz): 0.423, 0.206, 0.169

45
C[C@@H](c1ccccc1)[C@@H]1CC[C@H](C(=O)O)[C@@](N)(S(C)(=O)=O)C1
H -3.618 3.014 -1.319
H -1.079 0.447 2.735
C -4.109 0.015 0.167
C -3.441 2.159 -0.681
C 0.660 0.388 -0.248
O 4.756 -0.818 -0.913
C -0.114 2.234 2.097
H 2.355 -0.730 -2.858
H 1.994 0.331 2.118
H 2.887 -2.220 -0.681
S 0.359 -2.043 -1.611
H -4.810 -0.808 0.197
H 1.002 -0.884 2.923
C 0.147 -0.117 1.098
H 1.516 -2.542 1.225
H -0.800 -0.534 -3.034
C -1.083 -1.258 -2.275
H -2.795 -0.869 1.610
C 3.730 -0.354 -0.174
O 1.064 -2.662 -2.703
H -0.153 0.776 -0.866
C 1.344 -0.528 1.949
H -0.823 2.920 2.560
H -0.454 -1.013 0.927
C -0.787 0.903 1.783
C -2.305 2.125 0.126
H 1.369 0.572 -2.665
H -5.226 1.132 -1.291
C -2.974 -0.016 0.967
C 2.555 -1.310 -0.180
C 1.438 -0.659 -1.036
H -1.617 2.959 0.103
C -4.344 1.104 -0.667
H -1.664 -0.803 -1.476
C -2.050 1.035 0.957
H 1.363 1.209 -0.087
H 3.025 -1.881 1.835
C 2.128 -1.643 1.261
H -1.642 -2.072 -2.732
H 0.282 2.717 1.204
O 3.789 0.682 0.436
H 5.449 -0.147 -0.860
O -0.067 -2.865 -0.510
H 0.716 2.091 2.785
N 2.029 -0.035 -2.197

C[C@@H](c1ccccc1)[C@H]1CC[C@H](SCc2cncs2)C1, C17H21NS2

Frequencies (harmonic, cm-1): 18, 22, 36, 46, 82, 89, 97, 121, 130, 192, 199, 232, 239, 246, 261, 300, 322, 364, 379, 415, 422, 457, 486, 495, 548, 596, 603, 619, 626, 641, 661, 719, 744, 760, 772, 785, 804, 812, 827, 864, 866, 869, 887, 904, 928, 943, 948, 963, 980, 991, 1010, 1012, 1018, 1030, 1049, 1064, 1086, 1116, 1129, 1136, 1139, 1162, 1170, 1175, 1186, 1207, 1219, 1235, 1248, 1257, 1274, 1284, 1290, 1296, 1308, 1332, 1344, 1345, 1348, 1352, 1360, 1369, 1402, 1414, 1449, 1465, 1486, 1491, 1496, 1502, 1509, 1511, 1534, 1560, 1629, 1651, 3016, 3030, 3034, 3037, 3042, 3049, 3053, 3058, 3098, 3102, 3108, 3111, 3114, 3118, 3166, 3182, 3188, 3198, 3208, 3212, 3225
Zero-point energy: 216.3 kcal/mol
Entropy at 298.15 K (vibrations below 60 cm^-1 counted as 60): 586.5 J/(mol K)
Rotational constants (GHz): 0.364, 0.267, 0.194

41
C[C@@H](c1ccccc1)[C@H]1CC[C@H](SCc2cncs2)C1
H -0.688 0.583 -2.503
S 1.713 2.811 2.072
C 0.181 -0.018 -2.771
H -4.065 1.855 -0.737
H 2.254 -1.481 -1.001
C 0.551 2.505 3.303
H 1.475 -0.546 3.266
C 3.263 0.583 1.281
H -0.076 3.298 3.677
H 1.024 -1.162 0.218
C -2.723 0.206 -1.016
C -1.779 -0.652 -0.445
H -0.791 -1.156 1.402
S 3.253 1.117 -0.447
H 0.623 -2.107 -2.453
H -1.756 -1.850 -2.173
C 1.398 0.507 3.041
C 1.446 0.784 -2.473
C -1.110 -1.706 -1.301
N 0.482 1.274 3.719
H 0.088 -0.285 -3.823
C -1.490 -0.492 0.912
C 1.616 0.569 -0.971
C -0.991 -3.052 -0.591
H 2.307 0.359 -2.995
H 1.368 1.836 -2.745
H -3.499 2.136 1.661
H -0.610 -3.806 -1.280
H -2.983 0.084 -2.060
H 3.222 -0.505 1.338
C -2.100 0.507 1.665
C 0.260 -1.264 -1.861
C -3.023 1.362 1.075
H -0.305 -3.003 0.254
H -1.958 -3.383 -0.217
C 1.337 -0.924 -0.798
H -1.845 0.612 2.710
H 4.238 0.897 1.654
H 0.863 1.151 -0.434
C 2.167 1.153 2.117
C -3.338 1.205 -0.270

C[C@@H](c1ccccc1)[C@@H]1CCC[C@H](/C=C\c2ccccc2)C1, C22H26

Frequencies (harmonic, cm-1): 19, 33, 34, 52, 64, 90, 110, 133, 167, 203, 211, 224, 236, 270, 273, 309, 332, 369, 410, 411, 420, 431, 446, 468, 489, 540, 549, 568, 605, 625, 627, 672, 685, 706, 712, 744, 769, 781, 790, 796, 817, 850, 854, 855, 858, 891, 923, 927, 931, 940, 978, 986, 987, 999, 1003, 1005, 1007, 1015, 1017, 1028, 1049, 1050, 1063, 1069, 1086, 1099, 1108, 1117, 1126, 1142, 1161, 1172, 1173, 1199, 1204, 1205, 1215, 1230, 1250, 1272, 1288, 1306, 1315, 1323, 1332, 1344, 1345, 1357, 1362, 1364, 1375, 1390, 1392, 1394, 1404, 1413, 1450, 1483, 1484, 1487, 1489, 1497, 1499, 1505, 1518, 1532, 1533, 1622, 1630, 1649, 1651, 1680, 3002, 3014, 3018, 3022, 3029, 3032, 3036, 3059, 3068, 3078, 3085, 3097, 3105, 3123, 3130, 3147, 3164, 3170, 3172, 3183, 3183, 3191, 3193, 3204, 3206, 3229
Zero-point energy: 265.3 kcal/mol
Entropy at 298.15 K (vibrations below 60 cm^-1 counted as 60): 593.6 J/(mol K)
Rotational constants (GHz): 0.505, 0.159, 0.139

48
C[C@@H](c1ccccc1)[C@@H]1CCC[C@H](/C=C\c2ccccc2)C1
H 3.107 -0.826 1.273
H 2.100 1.702 -1.656
C 2.123 -0.450 1.570
C -1.354 -1.110 -0.109
H -0.660 -4.432 3.674
H 1.218 -1.933 0.323
H -1.330 -3.106 5.656
C -0.757 -3.357 3.600
C -2.252 1.599 -3.198
H 2.670 2.802 0.514
C 1.108 -0.856 0.497
C -1.135 -2.614 4.714
H 1.878 -0.922 2.522
C -1.553 0.574 -5.259
C -0.622 -1.338 2.265
H -1.300 -0.503 -1.010
C 2.605 1.717 0.407
H -3.043 1.976 -2.562
H -2.370 -1.047 0.280
C -1.003 -0.606 3.389
H 0.741 -0.410 -1.598
C -0.232 0.653 -4.833
C -0.701 2.244 -1.409
H 1.252 1.459 2.073
H -1.540 2.829 -1.047
H 3.602 1.363 0.130
H -3.596 1.005 -4.756
C -0.352 -0.642 0.950
H -1.100 0.470 3.309
C 1.465 -0.160 -0.824
C 1.633 1.369 -0.727
H 2.942 1.317 2.498
C -0.506 -2.725 2.388
H 2.425 -0.568 -1.156
H 1.113 1.249 -3.291
H 0.564 0.295 -5.471
C 0.337 2.125 -0.565
H -0.519 0.424 1.114
C 0.079 1.191 -3.590
H -0.216 -3.317 1.530
C -0.929 1.667 -2.742
H -1.554 -0.646 5.462
C -1.259 -1.234 4.604
H -1.167 -2.149 -0.386
H -1.790 0.149 -6.224
C -2.565 1.053 -4.435
C 2.212 1.064 1.728
H 0.228 2.654 0.377

C[C@@H](c1ccccc1)[C@H]1CCC[C@@H](/C=C/c2ccccc2)C1, C22H26

Frequencies (harmonic, cm-1): 15, 20, 26, 45, 59, 68, 88, 119, 150, 181, 204, 212, 234, 245, 260, 293, 309, 345, 374, 393, 409, 411, 430, 450, 490, 499, 528, 551, 574, 599, 627, 628, 636, 703, 712, 759, 774, 789, 802, 841, 845, 855, 858, 862, 886, 908, 926, 928, 945, 953, 972, 986, 987, 988, 1003, 1004, 1016, 1017, 1031, 1050, 1051, 1066, 1069, 1095, 1098, 1103, 1116, 1121, 1143, 1156, 1170, 1172, 1175, 1199, 1200, 1204, 1232, 1236, 1254, 1268, 1300, 1304, 1307, 1320, 1328, 1332, 1344, 1348, 1355, 1363, 1371, 1376, 1379, 1385, 1398, 1406, 1411, 1483, 1484, 1488, 1488, 1493, 1501, 1505, 1512, 1532, 1533, 1626, 1631, 1651, 1652, 1706, 2984, 2992, 3004, 3006, 3014, 3016, 3021, 3035, 3072, 3075, 3078, 3086, 3109, 3124, 3126, 3134, 3168, 3170, 3172, 3179, 3184, 3189, 3193, 3197, 3206, 3208
Zero-point energy: 264.5 kcal/mol
Entropy at 298.15 K (vibrations below 60 cm^-1 counted as 60): 609.7 J/(mol K)
Rotational constants (GHz): 0.395, 0.129, 0.106

48
C[C@@H](c1ccccc1)[C@H]1CCC[C@@H](/C=C/c2ccccc2)C1
H -0.208 0.857 3.960
H -0.954 1.143 6.280
H -0.623 3.396 -1.924
H 0.991 0.206 2.259
C -1.315 -2.284 4.560
H -3.064 3.762 -1.923
C -1.281 2.637 -2.327
C -0.281 -1.452 2.476
H 1.141 1.138 -0.124
C 0.670 0.231 -0.525
H -3.626 -0.066 -3.753
H -2.183 -2.956 6.401
C -0.620 0.012 4.495
H -1.421 -3.246 4.074
H -4.578 2.027 -2.834
C 2.651 -0.246 -1.974
H 2.366 1.137 -4.312
H 2.759 -2.085 0.967
C 0.568 -0.679 1.790
C -1.744 -2.122 5.872
H 2.997 -0.442 -2.989
C 3.012 -1.426 -1.079
C -2.973 0.695 -3.351
H -1.197 -0.425 -3.756
H 0.499 -1.836 0.020
C -1.598 0.495 -3.352
C -1.048 0.177 5.804
H 2.554 -2.334 -1.485
H 1.225 2.123 -2.383
C -1.611 -0.890 6.501
H -1.946 -0.758 7.519
H -0.662 -2.349 1.998
H 3.048 -0.361 0.789
C -3.508 1.872 -2.836
H 0.938 0.190 -4.731
C 1.279 1.119 -4.272
H 0.642 -0.853 -2.371
C -2.658 2.844 -2.325
H 0.906 1.945 -4.877
C 2.526 -1.217 0.348
C -0.731 1.462 -2.836
C 1.021 -0.946 0.390
C 1.149 0.031 -1.963
H 4.091 -1.587 -1.089
H -0.407 0.399 -0.503
C -0.737 -1.226 3.853
H 3.177 0.651 -1.625
C 0.764 1.239 -2.836

C[C@@H](c1ccccc1)[C@@H]1CCC[C@H]2CCC[C@H]21, C17H24

Frequencies (harmonic, cm-1): 25, 57, 63, 94, 104, 161, 192, 216, 236, 244, 261, 285, 343, 358, 405, 413, 428, 457, 504, 551, 584, 607, 625, 648, 655, 714, 755, 781, 804, 819, 839, 860, 865, 891, 910, 913, 924, 930, 964, 988, 989, 1004, 1010, 1019, 1030, 1035, 1051, 1062, 1064, 1076, 1085, 1100, 1113, 1130, 1156, 1172, 1174, 1202, 1204, 1211, 1230, 1246, 1260, 1270, 1281, 1296, 1307, 1321, 1325, 1332, 1338, 1349, 1353, 1363, 1376, 1379, 1384, 1402, 1403, 1412, 1414, 1487, 1487, 1492, 1497, 1500, 1502, 1506, 1513, 1522, 1533, 1630, 1652, 2986, 3010, 3022, 3024, 3026, 3036, 3038, 3045, 3050, 3051, 3061, 3062, 3074, 3079, 3087, 3097, 3110, 3111, 3122, 3166, 3177, 3187, 3196, 3205
Zero-point energy: 234.1 kcal/mol
Entropy at 298.15 K (vibrations below 60 cm^-1 counted as 60): 511.4 J/(mol K)
Rotational constants (GHz): 0.796, 0.316, 0.298

41
C[C@@H](c1ccccc1)[C@@H]1CCC[C@H]2CCC[C@H]21
H 2.138 2.260 0.672
H -0.447 -2.621 1.290
C 0.342 -2.732 0.556
C 0.137 2.035 1.411
C 1.153 2.699 0.490
H -0.112 3.048 -1.228
C -0.224 0.586 1.034
C -0.527 0.432 -0.464
H 1.288 -1.603 -2.485
C -2.250 1.652 1.853
H -1.738 -2.138 -2.492
H -2.298 -0.466 -2.367
H -1.666 -1.348 -0.179
C -1.440 0.345 1.934
H -0.704 -0.819 -3.023
C 0.805 2.507 -0.980
H -2.769 1.859 2.788
H 1.410 -4.180 1.723
C 2.405 -3.766 -0.134
C 0.614 1.028 -1.290
H 0.419 0.896 -2.356
H -1.195 3.548 2.240
C -1.429 -1.118 -2.267
H 1.593 2.927 -1.607
C 0.282 -1.987 -0.623
H 3.220 -4.451 0.052
H 0.556 2.001 2.421
H -1.473 3.216 0.545
C 1.389 -3.613 0.803
H -1.090 0.187 2.956
H -2.033 -0.527 1.661
H -3.014 1.579 1.079
H 0.600 -0.087 1.285
C -1.223 2.750 1.498
H 1.540 0.492 -1.065
C 1.307 -2.157 -1.557
H -1.430 1.015 -0.691
C 2.358 -3.035 -1.315
H 3.140 -3.149 -2.053
H 1.232 3.761 0.733
C -0.866 -1.028 -0.850

C[C@@H](c1ccccc1)[C@@H]1CCC[C@@H]2CCCC[C@H]21, C18H26

Frequencies (harmonic, cm-1): 21, 44, 73, 96, 133, 158, 182, 220, 235, 240, 269, 286, 310, 346, 362, 388, 401, 413, 421, 456, 481, 522, 526, 558, 566, 625, 644, 712, 756, 780, 791, 838, 846, 858, 859, 870, 884, 925, 927, 929, 954, 987, 991, 1003, 1008, 1010, 1017, 1026, 1051, 1055, 1068, 1074, 1081, 1086, 1110, 1122, 1128, 1145, 1162, 1171, 1172, 1185, 1204, 1216, 1227, 1245, 1263, 1276, 1291, 1304, 1315, 1319, 1324, 1335, 1349, 1353, 1370, 1374, 1377, 1382, 1385, 1390, 1391, 1398, 1405, 1408, 1414, 1484, 1486, 1490, 1491, 1494, 1495, 1502, 1504, 1507, 1514, 1534, 1629, 1652, 2965, 2971, 2987, 3006, 3007, 3011, 3015, 3017, 3020, 3028, 3039, 3057, 3058, 3063, 3070, 3071, 3075, 3080, 3093, 3110, 3124, 3172, 3180, 3189, 3198, 3207
Zero-point energy: 252.3 kcal/mol
Entropy at 298.15 K (vibrations below 60 cm^-1 counted as 60): 523.8 J/(mol K)
Rotational constants (GHz): 0.609, 0.302, 0.262

44
C[C@@H](c1ccccc1)[C@@H]1CCC[C@@H]2CCCC[C@H]21
C -1.861 0.852 0.733
H -1.566 1.726 -1.800
H 0.473 2.556 -2.900
H -0.808 -4.001 0.171
H 0.266 0.836 0.446
C -1.914 2.215 1.414
C -0.634 0.706 -0.171
C 1.856 -1.226 3.065
H -1.468 -0.795 -1.439
H 0.229 3.336 0.051
C 0.633 -0.720 -1.824
H 3.951 -2.949 1.045
C -0.760 -3.189 -0.555
H -2.761 0.713 0.123
H 1.947 -2.988 -0.360
C -0.646 1.840 -1.210
H -1.364 -1.717 0.829
C 0.725 -1.871 1.013
C 0.533 1.747 -2.168
C 0.720 -1.249 2.263
H 0.668 -1.688 -2.326
H 3.915 -1.816 3.248
H 1.461 1.895 -1.606
H -2.811 3.306 -0.203
C 0.573 0.394 -2.859
H -0.188 -0.780 2.619
C 1.908 -2.486 0.596
C -1.894 3.344 0.393
H -0.700 3.989 -1.290
H 1.433 0.330 -3.528
H -1.704 -3.160 -1.099
C -0.692 3.204 -0.529
H -2.803 2.284 2.043
H -0.322 0.275 -3.477
H 1.563 -0.621 -1.257
C -0.521 -1.855 0.151
C -0.547 -0.672 -0.851
H -1.880 4.314 0.894
H -1.048 2.314 2.076
C 3.048 -2.466 1.392
H 0.024 -3.432 -1.269
C 3.029 -1.832 2.629
H 1.823 -0.739 4.029
H -1.882 0.075 1.496